# Computed vibrations of C#CC/C=N\OC(=O)CCC#N, C8H8N2O2 (isolated molecules, harmonic)

Harmonic vibrations (cm^-1): 19, 46, 57, 77, 91, 135, 183, 199, 219, 295, 315, 361, 467, 474, 482, 546, 560, 600, 656, 670, 713, 814, 826, 849, 944, 975, 986, 999, 1014, 1064, 1078, 1190, 1223, 1232, 1268, 1306, 1356, 1372, 1403, 1452, 1459, 1472, 1696, 1837, 2188, 2302, 3055, 3079, 3085, 3090, 3129, 3138, 3194, 3463
Zero-point energy: 387 kJ/mol
Entropy at 298.15 K (vibrations below 60 cm^-1 counted as 60): 472.3 J/(mol K)
Rotational constants (GHz): 2.953, 0.324, 0.322